# Conformers, calculated (gas phase, atoms numbered as in the SMILES, hydrogens last, ±0.004 eV)

## CC(=O)[C@](O)(CCO)CC[Si@@](C)(CN)c1nnn[nH]1

{"conformer": "1", "shape": "C1-C2-C4-O5 23°; C2-C4-O5-H23 161°; C2-C4-C6-C7 -69°; C4-C6-C7-O8 -78°; C6-C7-O8-H28 -67°; hydrogen bond O5-H···N16 1.97 Å; hydrogen bond N19-H···N14 2.21 Å", "energy_above_the_lowest_ev": 0.000}
{"conformer": "2", "shape": "C1-C2-C4-O5 -165°; C2-C4-O5-H23 -61°; C2-C4-C6-C7 47°; C4-C6-C7-O8 59°; C6-C7-O8-H28 -163°; hydrogen bond O5-H···O8 2.06 Å; hydrogen bond N19-H···N14 2.21 Å", "energy_above_the_lowest_ev": 0.062}
{"conformer": "3", "shape": "C1-C2-C4-O5 -158°; C2-C4-O5-H23 -18°; C2-C4-C6-C7 -62°; C4-C6-C7-O8 -171°; C6-C7-O8-H28 -62°; hydrogen bond O5-H···O3 1.97 Å; hydrogen bond N19-H···N14 2.24 Å", "energy_above_the_lowest_ev": 0.150}
{"conformer": "4", "shape": "C1-C2-C4-O5 -159°; C2-C4-O5-H23 -12°; C2-C4-C6-C7 -75°; C4-C6-C7-O8 76°; C6-C7-O8-H28 167°; hydrogen bond O5-H···O3 1.85 Å; hydrogen bond N19-H···O5 1.92 Å", "energy_above_the_lowest_ev": 0.154}
{"conformer": "5", "shape": "C1-C2-C4-O5 -177°; C2-C4-O5-H23 -1°; C2-C4-C6-C7 55°; C4-C6-C7-O8 178°; C6-C7-O8-H28 -71°; hydrogen bond O5-H···O3 1.90 Å", "energy_above_the_lowest_ev": 0.190}

## CC(=O)[C@](O)(CN)Sc1nnon1

{"conformer": "1", "shape": "C1-C2-C4-O5 -22°; C2-C4-O5-H17 -157°; C2-C4-C6-N7 171°; C4-C6-N7-H20 83°; C2-C4-S8-C9 59°; hydrogen bond O5-H···N7 2.02 Å", "energy_above_the_lowest_ev": 0.000}
{"conformer": "2", "shape": "C1-C2-C4-O5 163°; C2-C4-O5-H17 26°; C2-C4-C6-N7 57°; C4-C6-N7-H20 63°; C2-C4-S8-C9 -53°; hydrogen bond O5-H···O3 2.05 Å", "energy_above_the_lowest_ev": 0.010}
{"conformer": "3", "shape": "C1-C2-C4-O5 166°; C2-C4-O5-H17 25°; C2-C4-C6-N7 65°; C4-C6-N7-H20 -66°; C2-C4-S8-C9 -51°; hydrogen bond O5-H···O3 2.06 Å", "energy_above_the_lowest_ev": 0.070}
{"conformer": "4", "shape": "C1-C2-C4-O5 161°; C2-C4-O5-H17 32°; C2-C4-C6-N7 175°; C4-C6-N7-H20 -51°; C2-C4-S8-C9 -56°; hydrogen bond O5-H···O3 2.13 Å", "energy_above_the_lowest_ev": 0.082}

## CC(=O)[C@](O)(CSc1cnn[nH]1)c1ccccc1

{"conformer": "1", "shape": "C1-C2-C4-O5 175°; C2-C4-O5-H22 2°; C2-C4-C6-S7 -178°; C4-C6-S7-C8 -94°; C6-S7-C8-C9 -126°; hydrogen bond O5-H···O3 1.87 Å; hydrogen bond N12-H···O5 2.01 Å", "energy_above_the_lowest_ev": 0.000}
{"conformer": "2", "shape": "C1-C2-C4-O5 -171°; C2-C4-O5-H22 -15°; C2-C4-C6-S7 60°; C4-C6-S7-C8 -89°; C6-S7-C8-C9 -83°; hydrogen bond O5-H···O3 1.95 Å", "energy_above_the_lowest_ev": 0.001}
{"conformer": "3", "shape": "C1-C2-C4-O5 -34°; C2-C4-O5-H22 -68°; C2-C4-C6-S7 70°; C4-C6-S7-C8 -119°; C6-S7-C8-C9 -129°; hydrogen bond N12-H···O3 1.92 Å", "energy_above_the_lowest_ev": 0.008}
{"conformer": "4", "shape": "C1-C2-C4-O5 -31°; C2-C4-O5-H22 70°; C2-C4-C6-S7 61°; C4-C6-S7-C8 -125°; C6-S7-C8-C9 -124°; hydrogen bond N12-H···O3 2.01 Å", "energy_above_the_lowest_ev": 0.093}

## CC(=O)[C@](O)(NC(=O)c1cc[nH]c1)c1c[nH]c(C(=O)O)n1

{"conformer": "1", "shape": "C1-C2-C4-O5 -44°; C2-C4-O5-H25 -173°; C2-C4-N6-C7 165°; C4-N6-C7-O8 4°; N6-C7-C9-C10 -2°; hydrogen bond O5-H···O8 1.98 Å; hydrogen bond O20-H···N21 2.18 Å", "energy_above_the_lowest_ev": 0.000}
{"conformer": "2", "shape": "C1-C2-C4-O5 -49°; C2-C4-O5-H25 -165°; C2-C4-N6-C7 167°; C4-N6-C7-O8 -2°; N6-C7-C9-C10 -8°; hydrogen bond O5-H···O8 1.91 Å; hydrogen bond O20-H···N21 2.18 Å", "energy_above_the_lowest_ev": 0.005}
{"conformer": "3", "shape": "C1-C2-C4-O5 -42°; C2-C4-O5-H25 -172°; C2-C4-N6-C7 164°; C4-N6-C7-O8 3°; N6-C7-C9-C10 -4°; hydrogen bond O5-H···O8 1.98 Å", "energy_above_the_lowest_ev": 0.083}
{"conformer": "4", "shape": "C1-C2-C4-O5 -47°; C2-C4-O5-H25 -166°; C2-C4-N6-C7 166°; C4-N6-C7-O8 -1°; N6-C7-C9-C10 -5°; hydrogen bond O5-H···O8 1.94 Å", "energy_above_the_lowest_ev": 0.093}
{"conformer": "5", "shape": "C1-C2-C4-O5 -53°; C2-C4-O5-H25 -163°; C2-C4-N6-C7 166°; C4-N6-C7-O8 -4°; N6-C7-C9-C10 -7°; hydrogen bond O5-H···O8 1.88 Å", "energy_above_the_lowest_ev": 0.169}

## CC(=O)/C(O)=C(/F)[C@H](F)Sc1nnn[nH]1

{"conformer": "1", "shape": "C1-C2-C4-O5 -10°; C2-C4-O5-H19 178°; C4-C6-C8-F9 -141°; C6-C8-S10-C11 -141°; C8-S10-C11-N12 -128°; hydrogen bond N15-H···O3 1.99 Å", "energy_above_the_lowest_ev": 0.000}
{"conformer": "2", "shape": "C1-C2-C4-O5 -6°; C2-C4-O5-H19 -179°; C4-C6-C8-F9 -137°; C6-C8-S10-C11 58°; C8-S10-C11-N12 -121°", "energy_above_the_lowest_ev": 0.026}
{"conformer": "3", "shape": "C1-C2-C4-O5 -20°; C2-C4-O5-H19 177°; C4-C6-C8-F9 -121°; C6-C8-S10-C11 -70°; C8-S10-C11-N12 163°; hydrogen bond N15-H···O3 1.86 Å", "energy_above_the_lowest_ev": 0.028}
{"conformer": "4", "shape": "C1-C2-C4-O5 1°; C2-C4-O5-H19 -173°; C4-C6-C8-F9 -146°; C6-C8-S10-C11 -65°; C8-S10-C11-N12 82°", "energy_above_the_lowest_ev": 0.051}
{"conformer": "5", "shape": "C1-C2-C4-O5 29°; C2-C4-O5-H19 -177°; C4-C6-C8-F9 -127°; C6-C8-S10-C11 -76°; C8-S10-C11-N12 4°", "energy_above_the_lowest_ev": 0.054}

## CC(=O)[C@H](O)C[C@H]1CC[C@@H]2CC[C@@H](B(O)O)[C@@H]21

{"conformer": "1", "shape": "C1-C2-C4-O5 -24°; C2-C4-O5-H22 85°; C2-C4-C6-C7 73°; C4-C6-C7-C8 166°; C12-C13-B14-O15 169°; hydrogen bond O15-H···O3 1.88 Å", "energy_above_the_lowest_ev": 0.000}
{"conformer": "2", "shape": "C1-C2-C4-O5 -180°; C2-C4-O5-H22 1°; C2-C4-C6-C7 179°; C4-C6-C7-C8 62°; C12-C13-B14-O15 -64°; hydrogen bond O5-H···O3 1.98 Å", "energy_above_the_lowest_ev": 0.083}
{"conformer": "3", "shape": "C1-C2-C4-O5 27°; C2-C4-O5-H22 76°; C2-C4-C6-C7 -175°; C4-C6-C7-C8 64°; C12-C13-B14-O15 161°", "energy_above_the_lowest_ev": 0.218}
{"conformer": "4", "shape": "C1-C2-C4-O5 8°; C2-C4-O5-H22 -173°; C2-C4-C6-C7 58°; C4-C6-C7-C8 71°; C12-C13-B14-O15 -24°", "energy_above_the_lowest_ev": 0.220}
{"conformer": "5", "shape": "C1-C2-C4-O5 24°; C2-C4-O5-H22 78°; C2-C4-C6-C7 -177°; C4-C6-C7-C8 66°; C12-C13-B14-O15 -139°", "energy_above_the_lowest_ev": 0.243}